Geometry and vibrations, computed (gas phase, Å, at the energy minimum)

**C1CCC(CNc2nc3c([nH]2)SCC3)C1, C11H17N3S**

Frequencies (harmonic, cm-1): 8, 25, 28, 52, 109, 137, 166, 186, 236, 239, 290, 309, 410, 414, 445, 472, 491, 540, 593, 624, 638, 654, 693, 739, 757, 775, 789, 830, 862, 886, 906, 925, 967, 969, 985, 1002, 1011, 1015, 1052, 1074, 1091, 1133, 1144, 1153, 1189, 1194, 1218, 1226, 1236, 1267, 1275, 1284, 1303, 1304, 1319, 1330, 1346, 1354, 1378, 1382, 1406, 1417, 1432, 1476, 1491, 1495, 1498, 1501, 1502, 1511, 1525, 1605, 1616, 3005, 3017, 3024, 3031, 3036, 3051, 3065, 3075, 3082, 3088, 3096, 3097, 3101, 3117, 3144, 3569, 3676
Zero-point energy: 724.8 kJ/mol
Entropy at 298.15 K (vibrations below 60 cm^-1 counted as 60): 502.0 J/(mol K)
Rotational constants (GHz): 1.115, 0.253, 0.250

32
C1CCC(CNc2nc3c([nH]2)SCC3)C1
H -2.09 -0.68 3.42
S -3.12 2.14 2.23
C -1.57 -0.17 -0.54
H -0.87 -1.45 -1.82
C 3.14 -1.08 -0.14
N -1.87 -1.04 0.39
N -1.93 1.12 -0.21
H 3.80 -1.95 -0.20
C -2.95 -0.57 2.76
C -3.78 0.67 3.14
H 4.20 0.83 -0.02
H 1.11 -1.89 -0.33
H -0.05 1.33 -2.26
C 0.21 0.28 -2.12
C 1.34 0.15 -1.11
H 4.58 -0.08 -1.46
C -2.56 1.02 1.01
N -1.01 -0.46 -1.77
H -3.57 -1.47 2.85
H 1.00 0.55 -0.15
H 2.93 -0.90 0.91
H -4.81 0.55 2.82
H -3.75 0.90 4.20
C 2.62 0.88 -1.54
H 2.57 1.95 -1.35
H 2.00 -1.76 -1.86
H 0.54 -0.09 -3.09
C 3.77 0.18 -0.78
H 2.76 0.75 -2.62
C 1.82 -1.28 -0.89
H -1.95 1.90 -0.84
C -2.51 -0.29 1.36

**C1CCC(CO[C@@]23CCC[C@@H](C[C@H]4CCCNC4)[C@@H]2C3)CC1, C20H35NO**

Frequencies (harmonic, cm-1): 14, 31, 36, 55, 58, 72, 81, 114, 138, 146, 166, 199, 238, 240, 254, 258, 282, 321, 334, 348, 360, 396, 416, 426, 437, 447, 456, 461, 481, 494, 506, 548, 571, 596, 644, 701, 776, 782, 796, 797, 803, 826, 856, 865, 870, 882, 885, 895, 907, 920, 931, 941, 954, 965, 971, 979, 980, 982, 989, 1007, 1023, 1052, 1054, 1058, 1072, 1078, 1082, 1092, 1101, 1108, 1119, 1129, 1134, 1137, 1144, 1148, 1163, 1186, 1191, 1198, 1214, 1227, 1241, 1257, 1265, 1267, 1278, 1289, 1292, 1295, 1299, 1309, 1321, 1324, 1330, 1339, 1348, 1349, 1354, 1367, 1372, 1373, 1376, 1382, 1384, 1386, 1390, 1390, 1394, 1398, 1409, 1411, 1418, 1435, 1479, 1481, 1484, 1486, 1487, 1488, 1489, 1491, 1493, 1493, 1499, 1499, 1500, 1503, 1512, 1514, 2995, 2997, 3002, 3003, 3004, 3010, 3012, 3012, 3016, 3017, 3018, 3019, 3022, 3022, 3029, 3043, 3048, 3051, 3060, 3067, 3069, 3072, 3072, 3073, 3074, 3075, 3078, 3083, 3086, 3095, 3119, 3127, 3149, 3223, 3501
Zero-point energy: 1387.0 kJ/mol
Entropy at 298.15 K (vibrations below 60 cm^-1 counted as 60): 632.1 J/(mol K)
Rotational constants (GHz): 0.702, 0.102, 0.095

57
C1CCC(CO[C@@]23CCC[C@@H](C[C@H]4CCCNC4)[C@@H]2C3)CC1
C 3.47 1.78 0.46
H 2.82 5.17 0.18
C -0.29 -0.58 -0.06
H -5.52 -3.78 -1.73
H 5.32 2.21 1.48
H -0.24 1.64 -0.28
H -1.44 -0.66 -2.39
C -0.14 -1.39 2.28
H 5.49 1.05 0.17
O -0.49 -1.70 -0.88
H -4.75 -2.26 0.80
H 3.39 0.91 2.43
C 1.13 -0.11 0.02
H -6.12 -1.58 -2.67
H 5.14 5.07 -0.80
C 0.10 0.72 -0.72
H -2.44 -3.06 0.33
H -5.59 -0.78 -1.19
H 0.17 0.72 -1.80
H -4.74 -4.01 0.60
H -1.98 -1.02 1.20
H 2.93 4.01 -1.13
H 2.00 -1.69 2.14
C 3.09 0.64 1.41
C -0.98 -0.59 1.28
C -5.62 -2.93 -1.06
H 5.28 2.81 -1.36
C -2.95 -1.67 -1.25
H 5.12 4.63 0.90
H 1.04 1.15 1.74
H -2.99 -3.81 -1.16
N 5.46 3.06 -0.40
H 3.17 1.50 -0.55
H 3.67 -0.25 1.14
C 4.79 4.32 -0.09
C -3.17 -2.97 -0.48
C 4.99 1.98 0.46
C -5.40 -1.64 -1.84
C 3.27 4.22 -0.11
H -3.11 -0.83 -0.57
H -0.15 -2.43 1.97
H -3.83 -0.61 -2.92
H -1.11 0.44 1.63
H 1.55 -0.56 3.39
H 1.71 3.00 0.75
C -4.59 -3.06 0.07
H 3.03 3.36 1.85
H 1.83 -0.65 -0.60
H -3.81 -2.36 -3.09
C 1.61 0.28 1.40
C -1.55 -1.59 -1.82
H -6.63 -2.96 -0.65
C -3.98 -1.55 -2.38
C 1.31 -0.88 2.37
C 2.79 3.10 0.81
H -1.40 -2.42 -2.51
H -0.62 -1.35 3.26

**C1CCC(CO[C@@]23CCCCC[C@@H]2CCNCC3)CC1, C18H33NO**

Frequencies (harmonic, cm-1): 25, 28, 69, 80, 101, 117, 138, 190, 203, 224, 243, 253, 262, 272, 315, 321, 333, 343, 356, 366, 380, 416, 426, 457, 464, 478, 497, 513, 552, 570, 590, 621, 685, 779, 784, 796, 805, 836, 845, 847, 859, 868, 874, 881, 897, 931, 942, 952, 975, 981, 985, 993, 1006, 1018, 1044, 1054, 1057, 1061, 1075, 1077, 1095, 1107, 1112, 1115, 1121, 1135, 1144, 1157, 1166, 1182, 1190, 1195, 1214, 1231, 1240, 1254, 1255, 1268, 1288, 1296, 1299, 1305, 1306, 1311, 1332, 1335, 1344, 1357, 1365, 1369, 1373, 1378, 1383, 1385, 1385, 1390, 1392, 1396, 1398, 1400, 1406, 1413, 1432, 1437, 1476, 1483, 1485, 1486, 1489, 1489, 1494, 1495, 1497, 1498, 1501, 1506, 1508, 1511, 1513, 1533, 2929, 2951, 2995, 3001, 3010, 3012, 3014, 3018, 3018, 3022, 3023, 3025, 3030, 3031, 3032, 3035, 3043, 3053, 3054, 3057, 3061, 3062, 3067, 3071, 3072, 3072, 3075, 3079, 3080, 3090, 3092, 3096, 3531
Zero-point energy: 1301.1 kJ/mol
Entropy at 298.15 K (vibrations below 60 cm^-1 counted as 60): 574.0 J/(mol K)
Rotational constants (GHz): 0.457, 0.244, 0.189

53
C1CCC(CO[C@@]23CCCCC[C@@H]2CCNCC3)CC1
N 0.57 -2.34 -3.07
H 1.82 0.52 0.07
H -0.69 -0.21 2.56
H -1.64 -0.49 -1.42
H 1.29 3.79 -1.83
C 2.79 3.72 -0.27
C 1.59 3.13 -1.01
H 0.96 -2.17 -3.99
H 1.77 -1.60 -0.08
H 2.53 4.72 0.09
C 0.90 -1.85 -0.68
H -0.07 2.09 1.85
H -0.87 -1.69 3.46
C 3.19 2.85 0.92
H 2.29 1.99 2.69
H -3.08 -2.08 2.57
H -1.18 -3.04 -3.91
H -2.98 -0.46 3.24
H -0.93 -2.95 1.24
H 1.73 3.61 2.29
H -4.21 -0.34 1.20
H 2.20 -1.33 -2.32
H -2.63 -2.81 -2.10
C 2.00 2.64 1.86
H 1.25 0.04 1.66
C 0.99 0.62 0.77
C -1.61 -1.42 -0.85
H 0.85 -2.94 -0.68
H -2.66 0.42 0.88
H 4.01 3.30 1.46
C -0.33 -1.29 0.02
C -0.43 -1.99 1.39
O -0.20 0.14 0.18
H -0.44 2.49 -0.58
C -1.12 -1.21 2.51
H 3.63 3.84 -0.95
H -1.19 -3.49 -1.40
H 0.08 3.92 0.30
C 0.77 2.07 1.15
C -3.14 -0.53 1.10
H 3.55 1.88 0.55
C 1.13 -1.39 -2.12
H 0.58 -2.23 1.72
H 1.87 2.18 -1.46
H 0.72 -0.37 -2.25
C -2.93 -1.50 -0.07
H -1.24 -1.31 -3.53
C -0.88 -2.29 -3.17
H -3.72 -1.35 -0.80
H -3.07 -2.53 0.30
C -2.63 -1.09 2.42
C -1.59 -2.58 -1.85
C 0.41 2.94 -0.06

**C1CCC(CO[C@@]23CCCCC[C@H]2CCNCC3)CC1, C18H33NO**

Frequencies (harmonic, cm-1): 9, 47, 57, 79, 106, 119, 139, 162, 210, 212, 214, 234, 264, 276, 285, 317, 334, 338, 357, 378, 393, 405, 423, 436, 458, 473, 490, 518, 548, 566, 594, 619, 704, 763, 793, 797, 799, 818, 835, 845, 848, 861, 864, 885, 894, 912, 940, 943, 959, 980, 987, 992, 1002, 1009, 1051, 1055, 1058, 1069, 1077, 1081, 1088, 1103, 1110, 1114, 1120, 1130, 1134, 1141, 1180, 1184, 1189, 1195, 1215, 1235, 1242, 1255, 1260, 1285, 1286, 1290, 1298, 1306, 1310, 1320, 1325, 1333, 1346, 1358, 1368, 1371, 1375, 1383, 1384, 1386, 1388, 1390, 1392, 1397, 1400, 1402, 1407, 1409, 1416, 1432, 1472, 1476, 1484, 1489, 1489, 1491, 1492, 1493, 1495, 1498, 1502, 1510, 1511, 1513, 1514, 1535, 2991, 3011, 3012, 3014, 3014, 3016, 3018, 3020, 3021, 3024, 3026, 3028, 3029, 3034, 3036, 3037, 3044, 3055, 3057, 3061, 3062, 3063, 3067, 3071, 3073, 3074, 3077, 3079, 3084, 3086, 3097, 3116, 3521
Zero-point energy: 1301.1 kJ/mol
Entropy at 298.15 K (vibrations below 60 cm^-1 counted as 60): 578.3 J/(mol K)
Rotational constants (GHz): 0.475, 0.241, 0.204

53
C1CCC(CO[C@@]23CCCCC[C@H]2CCNCC3)CC1
C -2.16 2.11 -2.29
C 0.20 -0.23 -1.47
H -0.92 -3.04 3.48
H -1.36 2.69 -0.40
H 2.87 -0.14 -0.19
H 2.62 1.18 -2.74
H -1.92 -0.83 -4.13
H -1.60 -0.08 3.29
C -1.52 -0.10 -3.42
H 0.91 0.48 2.84
H 0.04 -2.94 1.30
C 2.70 0.25 -2.17
C 1.26 -1.62 2.45
H 0.78 1.22 0.81
N 3.09 0.62 -0.82
H 1.13 -0.52 -3.39
H 1.63 -1.62 -2.12
C -1.40 1.78 -1.00
C -2.62 0.91 -3.10
H -0.70 0.40 -3.93
H -3.42 0.38 -2.56
H -2.13 -2.35 2.43
H 1.61 -2.48 3.02
C 1.42 -0.57 -2.34
H 0.40 -1.51 5.09
O 0.45 -0.95 -0.25
H -3.07 1.26 -4.03
C -1.02 -0.85 -2.18
H 2.13 -0.24 3.86
H -1.96 1.05 -0.41
H 2.96 2.16 0.55
C 0.05 1.30 -1.23
H 3.51 -0.32 -2.64
H -1.52 2.74 -2.91
H -0.70 0.00 1.19
H 0.39 1.79 -2.15
C -1.16 -2.16 2.89
C 0.96 1.81 -0.09
C 2.46 1.84 -0.36
H -1.50 -1.33 0.36
C -0.54 -0.99 0.76
C -0.09 -1.99 1.82
H -1.85 -0.94 -1.49
C 1.16 -0.43 3.40
H 0.03 0.20 5.13
H 2.67 2.61 -1.11
H -2.00 -1.16 4.61
H 1.99 -1.43 1.67
H -3.04 2.71 -2.03
C -1.25 -0.96 3.84
C 0.10 -0.66 4.47
H -0.72 -1.87 -2.44
H 0.66 2.83 0.14

**C1CCC(CO[C@@H]2C[C@@H]3CS[C@H]3C2)CC1, C13H22OS**

Frequencies (harmonic, cm-1): 18, 34, 44, 92, 124, 184, 205, 220, 234, 267, 290, 328, 346, 404, 430, 444, 459, 488, 512, 538, 569, 621, 667, 790, 796, 802, 828, 859, 872, 876, 898, 908, 933, 943, 959, 982, 992, 1015, 1023, 1054, 1072, 1078, 1084, 1096, 1122, 1128, 1139, 1142, 1146, 1166, 1188, 1197, 1216, 1222, 1242, 1254, 1260, 1285, 1287, 1296, 1305, 1321, 1325, 1331, 1344, 1371, 1374, 1378, 1386, 1389, 1390, 1408, 1410, 1439, 1487, 1488, 1488, 1491, 1493, 1497, 1498, 1510, 1521, 2971, 2998, 3001, 3005, 3010, 3015, 3020, 3022, 3022, 3024, 3038, 3062, 3064, 3067, 3073, 3074, 3074, 3079, 3091, 3125, 3127, 3152
Zero-point energy: 875.8 kJ/mol
Entropy at 298.15 K (vibrations below 60 cm^-1 counted as 60): 499.1 J/(mol K)
Rotational constants (GHz): 1.391, 0.197, 0.186

37
C1CCC(CO[C@@H]2C[C@@H]3CS[C@H]3C2)CC1
H 1.58 3.67 -3.36
H -2.28 -3.92 0.77
C -1.32 -2.30 1.80
C 0.20 -3.48 -0.42
H -1.68 -4.35 2.36
O -0.61 0.76 -0.22
H 1.44 5.35 -2.75
C -0.96 -1.47 0.57
H 0.55 -1.42 -0.97
C -0.17 -4.30 0.82
H 1.15 -1.86 0.63
H -1.51 3.49 -1.22
S 3.05 3.95 -1.42
C 1.17 2.34 0.47
H -1.00 2.46 0.85
H -1.77 -1.55 -0.16
C -0.33 2.12 0.05
C 0.69 3.76 -1.35
H 0.02 0.11 1.64
C -0.82 -0.01 0.95
H -0.28 -5.36 0.56
C 0.32 -2.00 -0.08
C 1.73 2.79 -0.85
H -1.72 0.35 1.46
H -0.58 -3.61 -1.18
H 1.78 1.93 -1.53
H 1.13 -3.85 -0.85
H 1.59 1.42 0.87
C -0.58 2.92 -1.27
H -0.54 -2.16 2.56
H 0.63 4.55 -0.60
C -1.44 -3.78 1.46
C 1.56 4.31 -2.48
H -2.25 -1.93 2.24
H 0.65 -4.24 1.54
H 1.25 3.12 1.22
H -0.65 2.20 -2.08

**C1CCC(CO[C@@H]2C[C@H]3CS[C@H]3C2)CC1, C13H22OS**

Frequencies (harmonic, cm-1): 19, 34, 52, 77, 97, 120, 174, 230, 238, 247, 324, 334, 347, 401, 439, 443, 458, 496, 504, 555, 638, 673, 709, 784, 798, 808, 841, 859, 873, 879, 891, 906, 909, 936, 945, 982, 992, 1016, 1041, 1050, 1054, 1060, 1075, 1086, 1101, 1126, 1132, 1146, 1161, 1172, 1184, 1191, 1218, 1238, 1248, 1252, 1268, 1286, 1295, 1296, 1302, 1305, 1319, 1324, 1343, 1345, 1366, 1373, 1385, 1387, 1390, 1394, 1411, 1444, 1478, 1487, 1491, 1493, 1494, 1497, 1500, 1510, 1520, 2968, 2991, 2998, 3001, 3004, 3015, 3020, 3021, 3024, 3038, 3043, 3062, 3063, 3073, 3074, 3079, 3092, 3092, 3100, 3113, 3115, 3128
Zero-point energy: 875.5 kJ/mol
Entropy at 298.15 K (vibrations below 60 cm^-1 counted as 60): 504.7 J/(mol K)
Rotational constants (GHz): 1.751, 0.185, 0.182

37
C1CCC(CO[C@@H]2C[C@H]3CS[C@H]3C2)CC1
C -0.25 2.46 -0.73
C -1.04 3.74 -1.04
H 0.73 -4.47 0.81
H 2.10 -0.72 1.09
H 2.77 -4.27 2.20
H -1.72 1.06 -1.51
H -0.53 -2.22 0.77
H 1.99 -2.31 -0.94
C 1.12 -2.79 -0.46
H 0.85 -2.87 2.86
C -0.09 -0.61 -0.54
H -3.38 1.62 0.18
H 2.16 -4.66 -0.19
C 0.36 -1.75 0.35
H 0.67 -0.52 2.10
C -2.44 3.51 -0.40
H -0.65 -0.99 -1.39
H 0.47 2.23 -1.52
H -1.35 4.83 -2.96
C 1.60 -3.94 0.41
C 2.46 -3.44 1.56
H 3.37 -2.99 1.16
H -2.79 4.29 0.28
O -0.90 0.27 0.21
S -3.27 3.61 -2.03
C -2.42 2.13 0.23
C -1.52 3.86 -2.50
H -0.53 4.63 -0.70
C 1.71 -2.40 2.39
H 0.79 -0.08 -0.93
H 0.49 -3.17 -1.27
H -1.15 3.07 -3.16
H 2.34 -2.02 3.19
H -2.11 2.19 1.28
H 0.28 2.57 0.21
C 1.23 -1.25 1.51
C -1.33 1.39 -0.53